Relaxed molecules, calculated positions (Å). Atoms in no particular order

atom x y z
H1 2.493 -3.210 -1.247
H2 2.615 -2.546 -2.900
O3 0.424 -1.320 -2.644
C4 -1.886 1.334 0.641
H5 3.227 -1.637 -1.500
H6 -0.139 2.592 2.333
C7 2.443 -2.307 -1.855
H8 -3.065 2.950 1.313
H9 1.466 -0.980 0.313
H10 0.451 -2.394 0.160
C11 -0.672 0.542 0.592
H12 -1.419 -0.844 -0.791
C13 1.104 -1.639 -1.696
O14 -1.362 4.078 2.896
C15 0.643 -1.403 -0.265
H16 0.180 0.842 1.190
C17 -1.127 3.074 2.256
H18 -2.695 0.970 0.015
C19 -0.576 -0.551 -0.176
C20 -2.107 2.450 1.366

SMILES: CC(=O)C/C=C/C=C\C=O


atom x y z
H1 -0.723 -1.838 -0.994
H2 1.600 -2.041 -1.499
C3 -1.393 1.718 -0.046
C4 1.349 -1.514 -0.572
O5 -1.073 -2.604 1.336
C6 -0.933 2.706 -0.811
N7 -0.594 -0.510 0.583
H8 0.508 1.246 0.810
C9 -0.083 -1.017 -0.679
C10 -1.044 -1.397 1.497
H11 1.398 -2.239 0.238
H12 -1.394 -0.915 2.422
H13 0.114 2.976 -0.801
H14 2.432 0.142 -1.096
H15 -1.590 3.273 -1.456
N16 2.258 -0.409 -0.264
H17 3.155 -0.765 0.036
H18 -2.444 1.452 -0.072
H19 -0.155 -0.216 -1.415
H20 -0.861 1.043 1.905
C21 -0.527 0.912 0.874

SMILES: C=CCN(C=O)CCN


atom x y z
H1 0.010 -3.515 -0.528
H2 -0.003 1.255 -2.008
C3 0.357 0.562 -0.014
H4 1.907 2.839 -1.767
O5 -1.593 -0.530 -0.861
H6 1.391 -1.641 1.508
H7 1.382 -4.021 2.201
C8 -0.741 -0.468 0.003
H9 -0.889 -0.918 2.078
C10 0.544 -2.236 1.193
H11 1.807 -3.409 -0.213
H12 1.289 0.035 -0.240
H13 -0.273 3.912 -2.384
C14 1.098 2.863 -1.040
C15 0.804 -3.308 0.174
C16 0.114 1.673 -1.008
H17 -1.169 2.819 0.335
H18 -1.984 2.501 -1.209
C19 0.549 -3.676 1.609
C20 -0.110 3.787 -1.315
H21 0.475 0.964 0.997
H22 -0.123 4.763 -0.837
H23 -0.409 -4.119 1.833
O24 -1.854 -2.345 0.969
C25 -1.023 2.683 -0.738
C26 -0.768 -1.479 1.142
H27 -2.303 -2.035 0.169
H28 1.515 3.048 -0.049

SMILES: O=C(CC1CCC1)[C@@H](O)C1CC1


atom x y z
H1 0.756 3.369 -0.018
H2 0.242 3.762 1.622
C3 -0.110 3.561 0.613
H4 1.132 -2.986 0.610
C5 -1.046 2.363 0.611
O6 0.150 -2.204 -1.067
H7 -0.623 4.445 0.236
C8 0.436 -0.998 0.937
H9 0.813 -0.968 1.948
F10 1.785 -3.504 -1.832
H11 -1.405 2.158 -0.405
F12 -0.056 -3.269 -2.928
F13 -0.011 -4.423 -1.109
C14 -0.243 0.188 0.438
H15 -0.626 0.164 -0.586
H16 -1.913 2.579 1.237
N17 -0.374 1.212 1.185
C18 0.467 -3.340 -1.722
C19 0.625 -2.112 0.231

SMILES: CC/N=C/C=C\OC(F)(F)F


atom x y z
H1 -3.158 -0.168 0.625
H2 3.776 0.969 -2.326
H3 -0.806 0.809 -0.599
H4 -3.318 0.384 2.293
O5 1.504 2.114 -1.549
H6 -2.318 1.302 1.165
H7 -1.346 -2.460 1.995
C8 1.780 0.928 -1.615
H9 1.310 -0.980 -0.953
O10 -1.902 -1.777 2.390
C11 -1.448 -0.553 1.879
C12 -0.469 -0.797 0.747
C13 2.872 0.396 -2.508
H14 0.342 1.183 0.661
O15 -0.095 -1.923 0.495
H16 3.073 -0.661 -2.348
N17 1.108 0.002 -0.886
H18 -0.880 -0.014 2.650
C19 0.029 0.394 -0.027
H20 2.579 0.553 -3.543
C21 -2.632 0.301 1.455

SMILES: CC(=O)NCC(=O)[C@@H](C)O


atom x y z
H1 -2.965 -2.035 0.040
H2 -1.316 2.548 0.031
H3 0.013 3.580 0.617
H4 -2.072 -1.980 -1.498
H5 0.351 -1.742 -1.363
P6 0.580 1.260 0.935
H7 2.657 0.098 -0.435
C8 -1.512 -0.495 -0.046
C9 2.183 -0.697 -0.995
C10 2.899 -1.460 -1.831
C11 -0.065 -0.167 -0.028
H12 -1.512 1.190 2.245
H13 2.435 -2.260 -2.395
C14 -0.236 2.666 0.077
H15 0.168 2.751 -0.931
H16 -0.198 0.250 2.997
F17 -1.143 -2.896 0.035
H18 3.958 -1.304 -1.968
C19 -1.987 -1.898 -0.413
C20 -0.445 1.162 2.454
C21 0.763 -0.909 -0.804
O22 -2.376 0.328 0.187
H23 -0.177 2.009 3.087

SMILES: C=C/C=C(/C(=O)CF)P(C)C


atom x y z
H1 -0.643 -0.791 -0.642
C2 -0.393 -0.171 0.217
O3 1.999 0.025 -0.789
H4 -1.232 0.480 0.460
H5 0.886 -1.626 1.168
O6 1.243 1.756 0.830
H7 -0.828 -2.516 2.736
H8 0.355 2.254 -3.625
C9 0.025 -1.007 1.418
F10 -2.191 -1.177 2.191
C11 0.727 1.644 -2.814
F12 -1.457 -2.750 0.866
H13 0.302 -0.360 2.249
C14 0.293 1.822 -1.572
C15 -1.090 -1.909 1.871
H16 -0.434 2.566 -1.275
S17 0.965 0.867 -0.262
H18 1.473 0.891 -3.027

SMILES: C=CS(=O)(=O)CCC(F)F


atom x y z
C1 -1.634 2.630 0.324
H2 -0.664 0.906 3.085
H3 1.195 -3.126 -2.214
C4 -0.487 0.096 2.381
H5 -2.570 3.086 0.036
H6 -1.319 -0.609 2.396
H7 -0.775 3.279 0.429
C8 1.701 -2.233 -1.842
F9 2.927 -2.201 -2.438
H10 0.986 -0.645 -3.134
H11 -2.402 0.676 0.413
H12 0.678 -1.144 0.539
C13 0.277 -0.234 -1.219
C14 0.974 -0.967 -2.103
N15 0.046 -0.483 0.115
F16 1.920 -2.432 -0.506
H17 0.535 1.374 1.019
F18 0.650 -0.588 2.787
C19 -1.539 1.320 0.539
C20 -0.278 0.639 0.983
H21 -0.222 0.653 -1.589

SMILES: C=C[C@@H](CF)N/C=C\C(F)F